Tautomeric equilibria (computed, isolated molecules, 298.15 K, from a machine-learned potential, ±0.018 eV)

tautomer A	tautomer B	ΔH (A to B) (eV)	ΔG (A to B) (eV)
CC(C)(C=CO)C(=O)O	CC(C)(CC=O)C(=O)O	-0.423	-0.413
CC(C)(C=CO)C1CC1	CC(C)(CC=O)C1CC1	-0.340	-0.378
CC(C)(CCN)C(=N)O	CC(C)(CCN)C(N)=O	-0.632	-0.621
CC(C)(CCO)C(=N)O	CC(C)(CCO)C(N)=O	-0.604	-0.621
CC(C)(CCl)C(=N)O	CC(C)(CCl)C(N)=O	-0.495	-0.508
CC(C)(CF)C(=N)O	CC(C)(CF)C(N)=O	-0.588	-0.600